Isomers, calculated (isolated molecules, 298.15 K, from a machine-learned potential, ±0.9 kJ/mol)

C8H12OS:

isomer             relative enthalpy (kJ/mol)
C=CCC(=O)/C=C/CSC  0.0
C=CCC(=O)/C=C\CSC  5.6

C12H15NO:

isomer                             relative enthalpy (kJ/mol)
NC(=O)[C@@H]1CC[C@H](c2ccccc2)C1   0.0
NC(=O)[C@@H]1CC[C@@H](c2ccccc2)C1  3.1